Conformers of CN(c1ccc(CO)cc1)c1ccccn1 (calculated, isolated molecules, atoms numbered as in the SMILES, hydrogens last, ±0.1 kcal/mol)

conformer: shape, ΔE (kcal/mol)
- 1: C1-N2-C3-C4 112°; C5-C6-C7-O8 -124°; C6-C7-O8-H24 53°; C1-N2-C11-C12 176°, 0.00
- 2: C1-N2-C3-C4 116°; C5-C6-C7-O8 51°; C6-C7-O8-H24 56°; C1-N2-C11-C12 175°, 0.03
- 3: C1-N2-C3-C4 -69°; C5-C6-C7-O8 28°; C6-C7-O8-H24 -174°; C1-N2-C11-C12 178°, 0.92
- 4: C1-N2-C3-C4 107°; C5-C6-C7-O8 156°; C6-C7-O8-H24 173°; C1-N2-C11-C12 178°, 0.95